Relaxed molecules, computed positions (Å). Atoms in no particular order

{"atoms": ["H", "H", "H", "H", "C", "O", "H", "H", "H", "C", "H", "O", "C", "N", "H", "O", "H", "H", "C", "H", "C", "H", "C"],
 "positions": [[3.741, 0.167, 0.487], [-1.691, 3.123, -0.176], [0.976, 0.506, 1.358], [3.167, -0.172, 1.966], [1.726, 0.286, 0.599], [-1.446, 1.134, 0.077], [1.547, -1.853, 0.792], [1.601, 1.022, -0.196], [-1.573, -2.163, 0.187], [1.486, -1.105, -0.008], [-3.2, 2.237, 0.134], [2.47, -1.38, -0.972], [-1.1, -1.184, 0.279], [3.05, 0.445, 1.173], [2.002, -1.396, -1.818], [-0.003, -1.258, -1.833], [-3.001, -0.175, 0.443], [-2.325, -0.229, -1.201], [0.11, -1.188, -0.626], [-0.809, -1.042, 1.318], [-2.237, 2.208, -0.384], [-2.416, 2.128, -1.459], [-2.077, -0.108, -0.142]]}

Bonds of each atom but hydrogen, with their lengths:
C5: H3 1.089, H8 1.091, C10 1.537, N14 1.452
O6: C21 1.411, C23 1.410
C10: C5 1.537, H7 1.097, O12 1.405, C19 1.511
O12: C10 1.405, H15 0.967
C13: H9 1.091, C19 1.511, H20 1.088, C23 1.513
N14: H1 1.013, H4 1.012, C5 1.452
O16: C19 1.214
C19: C10 1.511, C13 1.511, O16 1.214
C21: H2 1.086, O6 1.411, H11 1.094, H22 1.093
C23: O6 1.410, C13 1.513, H17 1.096, H18 1.094

Double bond: O16=C19

C10 [C@@H]: H7, O12, C5 clockwise seen from C19

SMILES: COCCC(=O)[C@@H](O)CN

Atoms in the order of the SMILES: C21, O6, C23, C13, C19, O16, C10, O12, C5, N14

---

{"atoms": ["H", "H", "C", "C", "H", "C", "H", "H", "C", "C", "C", "C", "H", "C", "C", "C", "H", "H", "C", "O", "C", "H", "O", "H", "H", "H", "C", "H", "C", "H", "C", "C", "H", "H"],
 "positions": [[1.064, 3.885, -0.609], [-2.647, -3.332, -0.212], [-2.8, 0.457, 0.818], [3.867, -1.458, -0.706], [1.75, 0.791, 1.615], [0.49, 1.834, -0.445], [-3.485, -1.56, -1.679], [4.432, -2.514, 1.077], [-0.491, 0.914, -0.091], [3.853, -1.702, 0.663], [3.117, -0.42, -1.245], [2.34, 0.157, 0.97], [4.459, -2.083, -1.361], [-1.92, 2.744, 0.554], [2.356, 0.38, -0.402], [-0.938, 3.649, 0.179], [3.111, -0.219, -2.306], [-2.86, 3.1, 0.955], [-1.943, -2.63, -0.67], [1.688, 1.431, -0.99], [-3.21, -0.674, 0.227], [-0.284, -0.143, -0.178], [-0.818, -2.434, 0.172], [-1.979, -0.658, -1.531], [-4.055, -1.183, 0.682], [3.075, -1.069, 2.56], [-1.714, 1.367, 0.409], [-1.132, -2.036, 0.989], [0.279, 3.2, -0.323], [-1.558, -3.088, -1.578], [3.088, -0.891, 1.493], [-2.658, -1.324, -1.003], [-3.368, 0.796, 1.679], [-1.113, 4.711, 0.286]]}

Bonds of each atom but hydrogen, with their lengths:
C3: C21 1.340, C27 1.475, H33 1.086
C4: C10 1.391, C11 1.389, H13 1.082
C6: C9 1.391, O20 1.376, C29 1.388
C9: C6 1.391, H22 1.081, C27 1.397
C10: C4 1.391, H8 1.080, C31 1.390
C11: C4 1.389, C15 1.389, H17 1.080
C12: H5 1.080, C15 1.390, C31 1.390
C14: C16 1.387, H18 1.082, C27 1.400
C15: C11 1.389, C12 1.390, O20 1.377
C16: C14 1.387, C29 1.391, H34 1.082
C19: H2 1.095, O23 1.419, H30 1.087, C32 1.526
O20: C6 1.376, C15 1.377
C21: C3 1.340, H25 1.086, C32 1.497
O23: C19 1.419, H28 0.962
C27: C3 1.475, C9 1.397, C14 1.400
C29: H1 1.080, C6 1.388, C16 1.391
C31: C10 1.390, C12 1.390, H26 1.082
C32: H7 1.094, C19 1.526, C21 1.497, H24 1.088

Double bond: C3=C21
Aromatic bonds: C4:C10, C4:C11, C6:C9, C6:C29, C9:C27, C10:C31, C11:C15, C12:C15, C12:C31, C14:C16, C14:C27, C16:C29

C21=C3 Z: C32 and C27 on the same side

SMILES: OCC/C=C\c1cccc(Oc2ccccc2)c1

Atoms in the order of the SMILES: O23, C19, C32, C21, C3, C27, C14, C16, C29, C6, O20, C15, C12, C31, C10, C4, C11, C9

---

{"atoms": ["C", "H", "H", "H", "S", "H", "H", "C", "H", "H", "H", "H", "C", "N", "C", "C", "C", "C", "C", "H", "C", "H"],
 "positions": [[-0.008, 0.223, 1.193], [-0.544, 0.394, 3.961], [-2.107, 0.194, -5.122], [-1.907, 1.432, -2.955], [2.248, -1.059, 2.22], [1.282, -0.402, -0.375], [-1.414, 1.065, -0.902], [-1.466, -0.183, -4.326], [-0.596, -0.658, -4.771], [-0.496, 1.7, -3.987], [-2.018, -0.937, -3.767], [-0.945, 0.72, 1.421], [0.737, -0.236, 2.345], [-0.12, 0.442, -2.398], [1.311, -0.654, 4.566], [2.379, -1.21, 3.921], [0.37, -0.096, 3.663], [0.357, 0.085, -0.094], [-1.032, 0.947, -3.407], [3.234, -1.701, 4.353], [-0.47, 0.576, -1.18], [1.201, -0.645, 5.638]]}

Bonds of each atom but hydrogen, with their lengths:
C1: H12 1.085, C13 1.447, C18 1.345
S5: C13 1.725, C16 1.713
C8: H3 1.089, H9 1.087, H11 1.089, C19 1.520
C13: C1 1.447, S5 1.725, C17 1.375
N14: C19 1.451, C21 1.274
C15: C16 1.366, C17 1.419, H22 1.078
C16: S5 1.713, C15 1.366, H20 1.076
C17: H2 1.079, C13 1.375, C15 1.419
C18: C1 1.345, H6 1.082, C21 1.451
C19: H4 1.098, C8 1.520, H10 1.091, N14 1.451
C21: H7 1.099, N14 1.274, C18 1.451

Double bonds: C1=C18, N14=C21
Aromatic bonds: S5:C13, S5:C16, C13:C17, C15:C16, C15:C17

N14=C21 E: C19 and C18 on opposite sides
C18=C1 E: C21 and C13 on opposite sides

SMILES: CC/N=C/C=C/c1cccs1

Atoms in the order of the SMILES: C8, C19, N14, C21, C18, C1, C13, C17, C15, C16, S5

---

{"atoms": ["H", "C", "O", "H", "C", "H", "S", "H", "H", "C", "C", "H", "H", "C", "H", "H", "C", "H", "H", "H", "C"],
 "positions": [[-1.976, -1.445, -1.319], [1.77, 0.782, 0.31], [-1.255, 0.441, -0.922], [-0.717, -2.543, 0.414], [-2.331, 1.123, -1.523], [2.152, 1.801, 0.212], [0.006, -0.838, 1.811], [4.609, -1.538, 0.977], [1.303, 0.536, -0.643], [0.706, 0.78, 1.406], [-1.643, -0.839, -0.467], [-2.726, 0.561, -2.376], [-2.476, -0.751, 0.24], [-0.463, -1.505, 0.201], [1.139, 1.114, 2.349], [-3.14, 1.289, -0.807], [2.886, -0.124, 0.565], [-1.956, 2.081, -1.871], [0.399, -1.514, -0.467], [-0.089, 1.464, 1.123], [3.804, -0.874, 0.784]]}

Bonds of each atom but hydrogen, with their lengths:
C2: H6 1.093, H9 1.089, C10 1.528, C17 1.460
O3: C5 1.409, C11 1.413
C5: O3 1.409, H12 1.095, H16 1.093, H18 1.086
S7: C10 1.809, C14 1.805
C10: C2 1.528, S7 1.809, H15 1.090, H20 1.086
C11: H1 1.097, O3 1.413, H13 1.096, C14 1.511
C14: H4 1.090, S7 1.805, C11 1.511, H19 1.091
C17: C2 1.460, C21 1.205
C21: H8 1.061, C17 1.205

Triple bond: C17#C21

SMILES: C#CCCSCCOC

Atoms in the order of the SMILES: C21, C17, C2, C10, S7, C14, C11, O3, C5

---

{"atoms": ["C", "H", "C", "H", "H", "H", "C", "H", "C", "C", "H", "C", "H", "C", "H", "H", "H", "H", "C", "H"],
 "positions": [[-1.843, 0.819, -0.039], [-0.15, -0.632, -3.834], [-1.208, -0.466, -0.525], [0.36, 1.274, 2.031], [-1.428, -1.332, 0.089], [-1.988, -1.255, -2.404], [2.642, -0.002, 1.923], [-0.545, -0.232, 2.084], [-1.131, -0.743, -1.977], [0.196, 0.33, 1.508], [-2.158, 1.524, -0.794], [1.478, -0.442, 1.448], [0.276, 1.159, -0.521], [-0.119, -0.409, -2.778], [1.432, -1.411, 0.961], [3.544, -0.592, 1.845], [2.718, 0.964, 2.407], [0.763, 0.09, -2.4], [-0.369, 0.588, 0.132], [-2.466, 0.773, 0.842]]}

Bonds of each atom but hydrogen, with their lengths:
C1: C3 1.513, H11 1.080, C19 1.502, H20 1.080
C3: C1 1.513, H5 1.084, C9 1.480, C19 1.499
C7: C12 1.332, H16 1.081, H17 1.083
C9: C3 1.480, H6 1.086, C14 1.333
C10: H4 1.092, H8 1.094, C12 1.498, C19 1.510
C12: C7 1.332, C10 1.498, H15 1.085
C14: H2 1.080, C9 1.333, H18 1.082
C19: C1 1.502, C3 1.499, C10 1.510, H13 1.081

Double bonds: C7=C12, C9=C14

SMILES: C=CC[C@@H]1C[C@H]1C=C

Atoms in the order of the SMILES: C7, C12, C10, C19, C1, C3, C9, C14

---

{"atoms": ["C", "H", "H", "H", "H", "C", "O", "C", "H", "C", "C", "H", "H", "H", "C", "H", "H", "O", "N", "H"],
 "positions": [[1.024, 0.407, 0.394], [-3.409, -0.285, -0.283], [1.934, -0.475, -1.364], [0.564, 1.186, 2.372], [3.092, 0.127, -0.17], [2.136, -0.381, -0.3], [-0.17, 1.217, -2.083], [1.342, 0.61, 1.872], [2.224, -1.379, 0.13], [-2.575, -0.914, -0.585], [-0.273, -0.333, 0.26], [1.437, -0.349, 2.384], [-2.793, -1.294, -1.582], [0.942, 1.378, -0.09], [-1.295, -0.148, -0.578], [2.285, 1.144, 1.986], [-2.492, -1.753, 0.102], [-2.312, 1.463, -1.856], [-1.247, 0.927, -1.577], [-0.412, -1.147, 0.965]]}

Bonds of each atom but hydrogen, with their lengths:
C1: C6 1.529, C8 1.525, C11 1.499, H14 1.088
C6: C1 1.529, H3 1.087, H5 1.090, H9 1.090
O7: N19 1.225
C8: C1 1.525, H4 1.090, H12 1.091, H16 1.090
C10: H2 1.087, H13 1.089, C15 1.492, H17 1.088
C11: C1 1.499, C15 1.335, H20 1.086
C15: C10 1.492, C11 1.335, N19 1.468
O18: N19 1.224
N19: O7 1.225, C15 1.468, O18 1.224

Double bonds: C11=C15, O18=N19

C15=C11 Z: N19 and C1 on the same side

SMILES: C/C(=C/C(C)C)[N+](=O)[O-]

Atoms in the order of the SMILES: C10, C15, C11, C1, C6, C8, N19, O18, O7